## Computed conformers of NC[C@@H](C(N)=O)[C@H]1CON(C=O)[C@H]1NO (isolated molecules, atoms numbered as in the SMILES, hydrogens last, machine-learned potential, ±0.1 kcal/mol)

conformer: shape | relative energy (kcal/mol)
- 1: H16-N1-C2-C3 168°; N1-C2-C3-C4 58°; C2-C3-C4-N5 -155°; C3-C4-N5-H21 -176°; C2-C3-C7-C8 50°; hydrogen bond O15-H···O12 1.79 Å | 0.00
- 2: H16-N1-C2-C3 -77°; N1-C2-C3-C4 -72°; C2-C3-C4-N5 52°; C3-C4-N5-H21 -13°; C2-C3-C7-C8 55°; hydrogen bond N5-H···N1 2.06 Å; hydrogen bond O15-H···O6 1.85 Å | 2.15
- 3: H16-N1-C2-C3 69°; N1-C2-C3-C4 -75°; C2-C3-C4-N5 -156°; C3-C4-N5-H21 -10°; C2-C3-C7-C8 53°; hydrogen bond N1-H···O6 2.25 Å | 2.29
- 4: H16-N1-C2-C3 -173°; N1-C2-C3-C4 77°; C2-C3-C4-N5 -52°; C3-C4-N5-H21 175°; C2-C3-C7-C8 -38°; hydrogen bond N5-H···N1 2.06 Å; hydrogen bond N14-H···O12 2.22 Å | 3.57